**Computed conformers of FC[C@@H]([SiH3])c1ccccc1 (isolated molecules, atoms numbered as in the SMILES, hydrogens last, ±0.4 kJ/mol)**

| conformer | shape | relative energy (kJ/mol) |
| --- | --- | --- |
| 1 | F1-C2-C3-Si4 -45°; C2-C3-C5-C6 -50° | 0.0 |
| 2 | F1-C2-C3-Si4 50°; C2-C3-C5-C6 119° | 1.5 |